# Electron affinities of radicals (computed, gas phase, 298.15 K, from a machine-learned potential, ±2 kJ/mol)

radical: anion, electron affinity (kJ/mol)
- CN(C)c1ncccc1C[NH]: CN(C)c1ncccc1C[NH-], 121.2
- CC(C)CC(=O)N(C)C[NH]: CC(C)CC(=O)N(C)C[NH-], 148.2
- CSCOC(=O)NC[NH]: CSCOC(=O)NC[NH-], 154.6
- CC(C)C(Cc1ccc(N)cc1)=N[O]: CC(C)C(Cc1ccc(N)cc1)=N[O-], 160.9
- CC(C)[CH]C(=O)N(C)CN: CC(C)[CH-]C(=O)N(C)CN, 162.5
- CC(C)C(Cc1ccc([NH])cc1)=NO: CC(C)C(Cc1ccc([NH-])cc1)=NO, 168.6
- COC1C[C](OC(C)=O)C(=O)O1: COC1C[C-](OC(C)=O)C(=O)O1, 198.0
- [CH2]C(=O)OC1CC(OC)OC1=O: [CH2-]C(=O)OC1CC(OC)OC1=O, 217.1
- C=CCOC(=O)c1cccc(C[O])c1: C=CCOC(=O)c1cccc(C[O-])c1, 224.5
- N#C[CH]C(O)CC#N: N#C[CH-]C(O)CC#N, 237.3
- [O]c1cc(F)ccn1: [O-]c1cc(F)ccn1, 290.6
- CSCOC(=O)[N]CN: CSCOC(=O)[N-]CN, 299.8
- N#CCC([O])CC#N: N#CCC([O-])CC#N, 314.1
- [C]#Cc1ccc2cccc(Br)c2c1: [C-]#Cc1ccc2cccc(Br)c2c1, 327.2